Calculated weakest bonds (gas phase, 298.15 K, ±0.5 kcal/mol)

| molecule | weakest bond | bond dissociation enthalpy (kcal/mol) |
| --- | --- | --- |
| CN(CBr)[N+](=O)[O-] | N-N | 47.4 |
| C[Si](C)(C)CCOO | O-O | 45.0 |
| CC(=O)NC1COC(O[N+](=O)[O-])C1 | N-O | 40.2 |
| COC1CCN([N+](=O)[O-])C(=O)C1 | N-N | 44.6 |
| O=C(CCl)COO | O-O | 45.4 |
| C#Cc1cccnc1O[N+](=O)[O-] | N-O | 19.5 |